Proton affinities (computed, isolated molecules, 298.15 K, ±0.6 kcal/mol)

CC1(NO)CCCC2NCCC21S(N)(=O)=O:

ion formed                         atom  proton affinity (kcal/mol)
CC1(NO)CCCC2[NH2+]CCC21S(N)(=O)=O  N     230.7
CC1([NH2+]O)CCCC2NCCC21S(N)(=O)=O  N     222.8

CC(=O)Oc1ccnc(-c2ccccc2)n1:

ion formed                      atom  proton affinity (kcal/mol)
CC(=O)Oc1cc[nH+]c(-c2ccccc2)n1  N     223.4
CC(=O)Oc1ccnc(-c2ccccc2)[nH+]1  N     223.2

N#CC(Br)Cc1ccc(F)cc1:

ion formed                atom  proton affinity (kcal/mol)
[NH+]#CC(Br)Cc1ccc(F)cc1  N     186.9

CS(=O)(=O)C1CCC(CCO)C1=O:

ion formed                     atom  proton affinity (kcal/mol)
CS(=O)(=O)C1CCC(CC[OH2+])C1=O  O     212.3
CS(=O)(=O)C1CCC(CCO)C1=[OH+]   O     211.8
CS(=O)(=[OH+])C1CCC(CCO)C1=O   O     207.1

CCCC(=O)NCS:

ion formed       atom  proton affinity (kcal/mol)
CCCC(=[OH+])NCS  O     211.5

O=Cc1ccc2ccc(Cl)cc2n1:

ion formed                 atom  proton affinity (kcal/mol)
O=Cc1ccc2ccc(Cl)cc2[nH+]1  N     220.2
[OH+]=Cc1ccc2ccc(Cl)cc2n1  O     201.6

CC(=O)C(O)C=CC(=O)[Si](C)(C)C:

ion formed                         atom  proton affinity (kcal/mol)
CC(=O)C(O)C=CC(=[OH+])[Si](C)(C)C  O     215.1

COC(N)C(=O)NC[N+](=O)[O-]:

ion formed                      atom  proton affinity (kcal/mol)
COC([NH3+])C(=O)NC[N+](=O)[O-]  N     212.8
COC(N)C(=[OH+])NC[N+](=O)[O-]   O     208.5
C[OH+]C(N)C(=O)NC[N+](=O)[O-]   O     201.2

CC(=O)Nc1cccc2cc([N+](=O)[O-])[nH]c12:

ion formed                                 atom  proton affinity (kcal/mol)
CC(=[OH+])Nc1cccc2cc([N+](=O)[O-])[nH]c12  O     206.5

COCC(=O)c1cccc(NC(C)=O)c1:

ion formed                     atom  proton affinity (kcal/mol)
COCC(=[OH+])c1cccc(NC(C)=O)c1  O     217.6
C[OH+]CC(=O)c1cccc(NC(C)=O)c1  O     211.0
COCC(=O)c1cccc(NC(C)=[OH+])c1  O     211.0

CCC1CO1:

ion formed   atom  proton affinity (kcal/mol)
CCC1C[OH+]1  O     191.8